## Vibrations (calculated, gas phase, harmonic)

### C1C[C@H]2CC[C@H]3CC[C@@H]3[C@H]2N1, C10H17N

Harmonic vibrations (cm^-1): 116, 134, 157, 241, 278, 279, 335, 410, 452, 483, 564, 590, 668, 708, 793, 801, 803, 848, 878, 885, 915, 926, 929, 954, 970, 988, 1025, 1031, 1055, 1085, 1102, 1128, 1128, 1162, 1168, 1171, 1206, 1230, 1238, 1242, 1247, 1260, 1281, 1282, 1292, 1308, 1319, 1340, 1351, 1353, 1370, 1392, 1414, 1432, 1478, 1489, 1490, 1500, 1506, 1510, 1526, 2991, 3013, 3015, 3027, 3029, 3050, 3055, 3057, 3060, 3062, 3063, 3078, 3092, 3113, 3118, 3131, 3518
Zero-point energy: 680 kJ/mol
Entropy at 298.15 K (vibrations below 60 cm^-1 counted as 60): 387.3 J/(mol K)
Rotational constants (GHz): 1.733, 1.053, 0.772

### C1C[C@H]2CC[C@H]3CC[C@@H]3[C@@H]2N1, C10H17N

Harmonic vibrations (cm^-1): 82, 108, 176, 197, 232, 297, 334, 393, 426, 453, 526, 607, 640, 712, 766, 802, 837, 854, 861, 894, 917, 922, 945, 955, 965, 1000, 1033, 1045, 1052, 1104, 1122, 1139, 1146, 1162, 1184, 1198, 1212, 1233, 1234, 1240, 1251, 1269, 1282, 1297, 1300, 1310, 1322, 1333, 1349, 1379, 1406, 1416, 1423, 1427, 1435, 1489, 1492, 1504, 1510, 1512, 1531, 2904, 3006, 3021, 3023, 3031, 3040, 3046, 3053, 3057, 3067, 3072, 3077, 3092, 3108, 3117, 3131, 3538
Zero-point energy: 680 kJ/mol
Entropy at 298.15 K (vibrations below 60 cm^-1 counted as 60): 395.1 J/(mol K)
Rotational constants (GHz): 1.929, 0.950, 0.691